Computed reaction enthalpies from bond strengths (gas phase, 298.15 K, bond dissociation enthalpies in kcal/mol, ±0.5 kcal/mol)

O=S(=O)(CS)NCCO + chloromethane, CCl -> CCNS(=O)(=O)CS + OCCl; broken C-C in O=S(=O)(CS)NCCO 83.3, C-Cl in chloromethane, CCl 83.6; formed C-C in CCNS(=O)(=O)CS 85.6, C-Cl in OCCl 83.2; ΔH 166.9 - 168.8 = -1.9 kcal/mol

CSCC(=O)Nc1cccc(C=O)c1 + hydrogen sulfide, S -> O=Cc1cccc(NC(=O)CS)c1 + methanethiol, CS; broken C-S in CSCC(=O)Nc1cccc(C=O)c1 71.3, S-H in hydrogen sulfide, S 90.9; formed C-S in O=Cc1cccc(NC(=O)CS)c1 71.7, S-H in methanethiol, CS 86.1; ΔH 162.2 - 157.8 = 4.4 kcal/mol

acetoxycyclopropane, CC(=O)OC1CC1 + hydrogen chloride, Cl -> CC(=O)OCl + cyclopropane, C1CC1; broken O-C in acetoxycyclopropane, CC(=O)OC1CC1 96.0, Cl-H in hydrogen chloride, Cl 103.0; formed O-Cl in CC(=O)OCl 47.0, C-H in cyclopropane, C1CC1 108.7; ΔH 199.0 - 155.7 = 43.3 kcal/mol